Computed proton affinities of N#CC1CCC(Br)C1 (gas phase, 298.15 K, ±0.5 kcal/mol)

ion formed: atom; proton affinity (kcal/mol)
- [NH+]#CC1CCC(Br)C1: N; 194.6